Calculated forces (nN, ±0.014) and positions (pm), a distorted molecule. Atoms in the order of the SMILES, hydrogens last

## c1cc([C@@H]2COO2)ccn1

Energy above the relaxed shape: 912 zJ

atom	Fx (nN)	Fy (nN)	Fz (nN)	x (pm)	y (pm)	z (pm)
C1	4.386	4.895	-6.119	96.1	-189.0	94.1
C2	-12.581	6.123	7.043	101.7	-83.0	15.4
C3	5.382	-10.043	1.072	-0.7	26.6	25.2
C4	-5.077	8.585	3.135	8.8	127.3	-70.2
C5	2.667	-0.562	5.175	-22.8	112.1	-215.8
O6	5.104	3.384	-3.135	89.0	189.4	-235.3
O7	-0.572	-1.022	-2.575	139.9	177.5	-92.5
C8	-0.312	-9.400	6.729	-98.7	11.2	114.5
C9	8.207	3.940	-10.401	-109.4	-125.1	206.3
N10	-21.331	-0.268	16.536	3.2	-221.8	161.7
H11	7.841	-5.676	-1.655	153.7	-266.7	103.4
H12	11.817	2.304	-10.597	166.5	-67.8	-46.7
H13	1.633	-3.007	-1.930	-53.3	221.5	-23.9
H14	-4.464	2.005	-1.836	-106.0	157.7	-249.9
H15	0.377	-3.861	-2.025	-11.1	13.6	-241.9
H16	-3.718	3.667	1.011	-164.3	86.1	129.7
H17	0.640	-1.061	-0.434	-186.8	-136.5	281.5